Tautomers, calculated (isolated molecules, 298.15 K, from a machine-learned potential, ±1.9 kJ/mol):

tautomer A: tautomer B; ΔH (A to B) (kJ/mol); ΔG (A to B) (kJ/mol); B at equilibrium (%)
OB(O)C1=CCC(=S)C=C1: OB(O)c1ccc(S)cc1; -105.0; -105.5; >99